Acidities of C[SiH2]O, computed (gas phase, 298.15 K, machine-learned potential, ±1.5 kJ/mol)

ion formed: atom | deprotonation enthalpy (kJ/mol)
C[SiH2][O-]: O | 1497